## Calculated electron affinities of radicals (isolated molecules, 298.15 K, from a machine-learned potential, ±0.02 eV)

radical: anion; electron affinity (eV)
[C]#Cc1ccnc(OC(C)=O)c1: [C-]#Cc1ccnc(OC(C)=O)c1; 3.817
C#Cc1ccnc(OC([CH2])=O)c1: C#Cc1ccnc(OC([CH2-])=O)c1; 2.398